## Acidities (calculated, isolated molecules, 298.15 K, machine-learned potential, ±0.018 eV)

### COC(=O)COCc1ccco1

{"ion_formed": "COC(=O)[CH-]OCc1ccco1", "atom": "C", "deprotonation_enthalpy_ev": 15.978}

### COCB(O)O

{"ion_formed": "COCB([O-])O", "atom": "O", "deprotonation_enthalpy_ev": 15.554}

### COCC#N

{"ion_formed": "CO[CH-]C#N", "atom": "C", "deprotonation_enthalpy_ev": 16.234}

### COCC(=O)O

{"ion_formed": "COCC(=O)[O-]", "atom": "O", "deprotonation_enthalpy_ev": 14.782}
{"ion_formed": "CO[CH-]C(=O)O", "atom": "C", "deprotonation_enthalpy_ev": 15.992}

### COCC=O

{"ion_formed": "CO[CH-]C=O", "atom": "C", "deprotonation_enthalpy_ev": 15.719}